# Bond lengths and angles, computed (gas phase, atoms numbered as in the SMILES, hydrogens last)

## CS[C@@H]1C[C@@H](F)CN1C#C[C@@H]1C[C@@H]1C(N)=O

bond: length (Å)
C1-S2: 1.799
S2-C3: 1.809
C3-C4: 1.526
C4-C5: 1.514
C5-F6: 1.394
C5-C7: 1.517
C7-N8: 1.461
N8-C9: 1.335
C9#C10: 1.211
C10-C11: 1.437
C11-C12: 1.509
C12-C13: 1.488
C13-C14: 1.497
C14-N15: 1.366
C14=O16: 1.215
N8-C3: 1.457
C13-C11: 1.532

angle: value (degrees)
C1-S2-C3: 100.8
S2-C3-C4: 115.2
S2-C3-N8: 113.8
C4-C3-N8: 102.1
C3-C4-C5: 103.4
C4-C5-F6: 108.5
C4-C5-C7: 104.1
F6-C5-C7: 108.8
C5-C7-N8: 103.5
C7-N8-C9: 121.7
C7-N8-C3: 112.7
C9-N8-C3: 122.1
N8-C9-C10: 179.0
C9-C10-C11: 171.0

## CS[C@@H]1C[C@@H](F)CN1C#C[C@H]1C[C@@H]1C(N)=O

bond: length (Å)
C1-S2: 1.800
S2-C3: 1.802
C3-C4: 1.524
C4-C5: 1.514
C5-F6: 1.394
C5-C7: 1.519
C7-N8: 1.469
N8-C9: 1.343
C9#C10: 1.210
C10-C11: 1.437
C11-C12: 1.499
C12-C13: 1.502
C13-C14: 1.487
C14-N15: 1.360
C14=O16: 1.218
N8-C3: 1.465
C13-C11: 1.524

angle: value (degrees)
C1-S2-C3: 100.6
S2-C3-C4: 116.3
S2-C3-N8: 113.4
C4-C3-N8: 102.0
C3-C4-C5: 102.8
C4-C5-F6: 108.4
C4-C5-C7: 104.3
F6-C5-C7: 108.7
C5-C7-N8: 104.2
C7-N8-C9: 119.3
C7-N8-C3: 111.2
C9-N8-C3: 119.5
N8-C9-C10: 179.1
C9-C10-C11: 177.7

## CS[C@@H]1C[C@H](F)CN1C#C[C@@H]1C[C@H]1C(N)=O

bond: length (Å)
C1-S2: 1.799
S2-C3: 1.806
C3-C4: 1.542
C4-C5: 1.521
C5-F6: 1.392
C5-C7: 1.511
C7-N8: 1.459
N8-C9: 1.346
C9#C10: 1.209
C10-C11: 1.437
C11-C12: 1.500
C12-C13: 1.501
C13-C14: 1.488
C14-N15: 1.361
C14=O16: 1.217
N8-C3: 1.466
C13-C11: 1.523

angle: value (degrees)
C1-S2-C3: 100.1
S2-C3-C4: 116.2
S2-C3-N8: 112.5
C4-C3-N8: 103.8
C3-C4-C5: 106.1
C4-C5-F6: 109.6
C4-C5-C7: 104.1
F6-C5-C7: 109.2
C5-C7-N8: 102.4
C7-N8-C9: 118.9
C7-N8-C3: 110.1
C9-N8-C3: 118.1
N8-C9-C10: 179.1
C9-C10-C11: 176.4